**Bond strengths, computed (isolated molecules, 298.15 K, machine-learned potential, ±1.8 kJ/mol)**

CCNC(=O)C(N)N:

bond,radicals formed,bond dissociation enthalpy (kJ/mol)
C-N,CCNC(=O)[CH]N + [NH2] (amino radical),329.3
C-H,CCNC(=O)[C](N)N + [H] (hydrogen atom),344.4
C-C,[CH3] (methyl radical) + [CH2]NC(=O)C(N)N,347.9
C-C,CCN[C]=O + N[CH]N,349.3
C-H,C[CH]NC(=O)C(N)N + [H] (hydrogen atom),387.1
C-N,[CH2]C (ethyl radical) + [NH]C(=O)C(N)N,415.5
C-N,CC[NH] + NC(N)[C]=O,418.2
N-H,CCNC(=O)C([NH])N + [H] (hydrogen atom),420.4
C-H,[CH2]CNC(=O)C(N)N + [H] (hydrogen atom),428.1
N-H,CC[N]C(=O)C(N)N + [H] (hydrogen atom),462.4

C=CC(O)C1CO1:

bond,radicals formed,bond dissociation enthalpy (kJ/mol)
C-H,C=C[C](O)C1CO1 + [H] (hydrogen atom),324.9
C-C,C=C[CH]O + [CH]1CO1,327.7
C-O,C=C[CH]C1CO1 + [OH] (hydroxyl radical),338.4
C-C,[CH]=C (vinyl radical) + O[CH]C1CO1,394.2
C-H,C=CC(O)[C]1CO1 + [H] (hydrogen atom),435.3
C-H,C=CC(O)C1[CH]O1 + [H] (hydrogen atom),438.9
O-H,C=CC([O])C1CO1 + [H] (hydrogen atom),454.2
C-H,C=[C]C(O)C1CO1 + [H] (hydrogen atom),458.1
C-H,[CH]=CC(O)C1CO1 + [H] (hydrogen atom),468.3

C=CSC(C=C)C1CO1:

bond,radicals formed,bond dissociation enthalpy (kJ/mol)
C-S,C=C[S] + C=C[CH]C1CO1,217.9
C-C,C=C[CH]SC=C + [CH]1CO1,324.1
C-H,C=CS[C](C=C)C1CO1 + [H] (hydrogen atom),344.5
C-S,[CH]=C (vinyl radical) + C=CC([S])C1CO1,360.8
C-C,C=CS[CH]C1CO1 + [CH]=C (vinyl radical),386.4
C-H,C=CSC(C=C)[C]1CO1 + [H] (hydrogen atom),423.0
C-H,C=[C]SC(C=C)C1CO1 + [H] (hydrogen atom),432.3
C-H,C=CSC(C=C)C1[CH]O1 + [H] (hydrogen atom),435.2
C-H,C=[C]C(SC=C)C1CO1 + [H] (hydrogen atom),455.0
C-H,[CH]=CC(SC=C)C1CO1 + [H] (hydrogen atom),467.1
C-H,[CH]=CSC(C=C)C1CO1 + [H] (hydrogen atom),467.5

C=C(C)CC(=C)O:

bond,radicals formed,bond dissociation enthalpy (kJ/mol)
C-H,C=C(C)[CH]C(=C)O + [H] (hydrogen atom),347.4
O-H,C=C(C)CC(=C)[O] + [H] (hydrogen atom),356.2
C-C,C=[C]C + [CH2]C(=C)O,363.5
C-C,[CH2]C(=C)C + C=[C]O,373.1
C-H,[CH2]C(=C)CC(=C)O + [H] (hydrogen atom),375.0
C-C,C=[C]CC(=C)O + [CH3] (methyl radical),420.8
C-O,C=[C]CC(=C)C + [OH] (hydroxyl radical),461.2
C-H,[CH]=C(C)CC(=C)O + [H] (hydrogen atom),468.7
C-H,[CH]=C(O)CC(=C)C + [H] (hydrogen atom),477.7

C=C=CCC1CO1:

bond,radicals formed,bond dissociation enthalpy (kJ/mol)
C-C,[CH]=C=C + [CH2]C1CO1,323.4
C-C,[CH2]C=C=C + [CH]1CO1,348.7
C-H,C=C=C[CH]C1CO1 + [H] (hydrogen atom),358.2
C-H,C=C=[C]CC1CO1 + [H] (hydrogen atom),370.5
C-H,[CH]=C=CCC1CO1 + [H] (hydrogen atom),376.8
C-H,C=C=CC[C]1CO1 + [H] (hydrogen atom),428.2
C-H,C=C=CCC1[CH]O1 + [H] (hydrogen atom),434.0

CCCOCBr:

bond,radicals formed,bond dissociation enthalpy (kJ/mol)
C-Br,[CH2]OCCC + [Br] (bromine atom),290.7
C-O,[CH2]CC + [O]CBr,363.8
C-O,CCC[O] + [CH2]Br,365.9
C-C,[CH2]C (ethyl radical) + [CH2]OCBr,370.7
C-C,[CH3] (methyl radical) + [CH2]COCBr,379.7
C-H,CCCO[CH]Br + [H] (hydrogen atom),405.1
C-H,CC[CH]OCBr + [H] (hydrogen atom),405.9
C-H,C[CH]COCBr + [H] (hydrogen atom),418.1
C-H,[CH2]CCOCBr + [H] (hydrogen atom),425.6

CC(C)(C)CC(O)CN:

bond,radicals formed,bond dissociation enthalpy (kJ/mol)
C-C,CC(C)(C)C[CH]O + [CH2]N,338.6
C-C,[CH2]C(C)(C)C + NC[CH]O,354.0
C-C,[CH3] (methyl radical) + C[C](C)CC(O)CN,358.8
C-C,C[C](C)C (tert-butyl radical) + [CH2]C(O)CN,360.0
C-N,[CH2]C(O)CC(C)(C)C + [NH2] (amino radical),373.1
C-H,CC(C)(C)C[C](O)CN + [H] (hydrogen atom),383.9
C-H,CC(C)(C)CC(O)[CH]N + [H] (hydrogen atom),393.8
C-O,CC(C)(C)C[CH]CN + [OH] (hydroxyl radical),407.2
C-H,CC(C)(C)[CH]C(O)CN + [H] (hydrogen atom),417.6
N-H,CC(C)(C)CC(O)C[NH] + [H] (hydrogen atom),419.8
C-H,[CH2]C(C)(C)CC(O)CN + [H] (hydrogen atom),425.8
O-H,CC(C)(C)CC([O])CN + [H] (hydrogen atom),446.0

CO[SiH2]O:

bond,radicals formed,bond dissociation enthalpy (kJ/mol)
C-O,[CH3] (methyl radical) + [O][SiH2]O,393.4
Si-H,CO[SiH]O + [H] (hydrogen atom),400.6
C-H,[CH2]O[SiH2]O + [H] (hydrogen atom),406.2
O-H,CO[SiH2][O] + [H] (hydrogen atom),499.7
O-Si,C[O] (methoxy radical) + O[SiH2],503.9
O-Si,CO[SiH2] + [OH] (hydroxyl radical),555.0